Reaction enthalpies from bond strengths (computed, gas phase, 298.15 K, bond dissociation enthalpies in kcal/mol, ±0.5 kcal/mol):

C[N+](C)([O-])CCC1CO1 + chloromethane, CCl -> CC[N+](C)(C)[O-] + chloromethyloxirane, ClCC1CO1
Broken: C-C in C[N+](C)([O-])CCC1CO1 88.8, C-Cl in chloromethane, CCl 83.6
Formed: C-C in CC[N+](C)(C)[O-] 91.0, C-Cl in chloromethyloxirane, ClCC1CO1 81.5
ΔH = 172.4 - 172.5 = -0.1 kcal/mol